Computed geometry of COC(=O)CC[C@@H](Br)C(=O)OC, C7H11BrO4 (gas phase, Å, at the energy minimum)

23
C7H11BrO4
C -0.117 0.195 1.891
H -0.135 -0.828 2.268
O 1.738 0.960 0.549
O -2.721 0.171 -1.558
C 1.314 0.566 1.607
C -1.950 -0.705 -3.914
H -2.876 -1.253 -3.756
H 3.929 0.583 3.471
H 3.902 0.113 1.749
H -0.461 0.827 2.711
C -1.025 0.360 0.686
Br -0.976 -2.451 0.080
O -1.105 -0.823 -2.763
H -2.065 0.229 0.981
H 0.315 -0.524 -0.779
C -1.644 -0.360 -1.632
O 2.078 0.410 2.697
C 3.457 0.748 2.510
C -0.719 -0.583 -0.458
H 3.553 1.788 2.207
H -0.927 1.373 0.292
H -2.180 0.339 -4.107
H -1.385 -1.133 -4.733

Rotational constants (GHz): 1.031, 0.357, 0.307